Heats of reaction, computed (isolated molecules, 298.15 K, ±0.7 kcal/mol)

| reaction | ΔH (kcal/mol) | ΔG (kcal/mol) |
| --- | --- | --- |
| OCCC=COCC1CC1 + hydrogen, [H][H] → CCCCOC=CCCO | -36.2 | -28.7 |
| CS(=O)(=O)C(C#N)CC1CCC1 + hydrogen, [H][H] → CCC(C)CC(C#N)S(C)(=O)=O | -34.0 | -26.7 |
| Nc1cc(O)n[nH]1 + nitric acid, O[N+](=O)[O-] → Nc1[nH]nc(O)c1[N+](=O)[O-] + water, O | -35.0 | -32.6 |
| CCc1cccc2ccc(CN)cc12 + chlorine, ClCl → CCc1cc(Cl)cc2ccc(CN)cc12 + hydrogen chloride, Cl | -29.9 | -29.4 |
| CSC(O)C(=O)OCCN + chlorine, ClCl → CSC(O)C(=O)OC(Cl)CN + hydrogen chloride, Cl | -30.1 | -30.1 |
| CC(C)(C)C1CC(C#N)CCC1S(C)(=O)=O + chlorine, ClCl → CC(C)(C)C1C(Cl)C(C#N)CCC1S(C)(=O)=O + hydrogen chloride, Cl | -24.5 | -23.4 |
| NCC1CCC(=O)C(Cc2ccccc2)C1 + methanol, CO → COC1(O)CCC(CN)CC1Cc1ccccc1 | -7.0 | 6.7 |
| CCC(C)CCC(N)=O + chlorine, ClCl → CCC(C)CC(Cl)C(N)=O + hydrogen chloride, Cl | -30.0 | -28.9 |